Conformers, computed (gas phase, atoms numbered as in the SMILES, hydrogens last, machine-learned potential, ±0.004 eV):

**C#CCO[C@H]1C[C@@H](C(C)=O)[C@]2(S)C[C@@](NN)(NCN)N[C@H]2O1**

conformer	shape	ΔE (eV)
1	C2-C3-O4-C5 -67°; C3-O4-C5-C6 172°; C6-C7-C8-C9 -39°; C7-C11-S12-H33 92°; C13-C14-N15-N16 -163°; O4 on C5 equatorial; C8 on C7 equatorial; S12 on C11 axial; C13 on C11 equatorial; N20 on C21 equatorial; hydrogen bond N16-H···N20 2.25 Å; hydrogen bond N20-H···N19 2.10 Å	0.000
2	C2-C3-O4-C5 -63°; C3-O4-C5-C6 174°; C6-C7-C8-C9 8°; C7-C11-S12-H33 85°; C13-C14-N15-N16 176°; O4 on C5 equatorial; C8 on C7 equatorial; S12 on C11 axial; C13 on C11 equatorial; N20 on C21 equatorial	0.039
3	C2-C3-O4-C5 -65°; C3-O4-C5-C6 174°; C6-C7-C8-C9 6°; C7-C11-S12-H33 90°; C13-C14-N15-N16 176°; O4 on C5 equatorial; C8 on C7 equatorial; S12 on C11 axial; C13 on C11 equatorial; N20 on C21 equatorial; hydrogen bond N16-H···N17 2.24 Å	0.043
4	C2-C3-O4-C5 -65°; C3-O4-C5-C6 174°; C6-C7-C8-C9 -44°; C7-C11-S12-H33 -79°; C13-C14-N15-N16 48°; O4 on C5 equatorial; C8 on C7 equatorial; S12 on C11 axial; C13 on C11 equatorial; N20 on C21 equatorial	0.107
5	C2-C3-O4-C5 -63°; C3-O4-C5-C6 175°; C6-C7-C8-C9 171°; C7-C11-S12-H33 77°; C13-C14-N15-N16 67°; O4 on C5 equatorial; C8 on C7 equatorial; S12 on C11 axial; C13 on C11 equatorial; N20 on C21 equatorial	0.131

**C(#C[C@H]1C[C@H]2NCCC[C@@H]2CS1)c1ccccc1**

conformer	shape	ΔE (eV)
1	C2 on C3 equatorial; N6 on C5 equatorial; C9 on C10 equatorial; C4 on C5 equatorial; C11 on C10 equatorial	0.000
2	differs in other angles	0.262
3	differs in other angles	0.276

**C=CS(=O)(=O)CCCO**

conformer	shape	ΔE (eV)
1	C1-C2-S3-O4 -1°; C2-S3-C6-C7 -172°; S3-C6-C7-C8 -56°; C6-C7-C8-O9 -46°; C7-C8-O9-H19 87°; hydrogen bond O9-H···O5 2.08 Å	0.000
2	C1-C2-S3-O4 134°; C2-S3-C6-C7 -48°; S3-C6-C7-C8 -61°; C6-C7-C8-O9 79°; C7-C8-O9-H19 -80°; hydrogen bond O9-H···O4 1.92 Å	0.002
3	C1-C2-S3-O4 0°; C2-S3-C6-C7 55°; S3-C6-C7-C8 55°; C6-C7-C8-O9 46°; C7-C8-O9-H19 -86°; hydrogen bond O9-H···O4 2.11 Å	0.024
4	C1-C2-S3-O4 128°; C2-S3-C6-C7 -104°; S3-C6-C7-C8 79°; C6-C7-C8-O9 -56°; C7-C8-O9-H19 -42°; hydrogen bond O9-H···O4 2.14 Å	0.055
5	C1-C2-S3-O4 0°; C2-S3-C6-C7 -68°; S3-C6-C7-C8 -81°; C6-C7-C8-O9 -62°; C7-C8-O9-H19 165°	0.080

**CCc1cc(F)cc(S)c1**

conformer	shape	ΔE (eV)
1	C1-C2-C3-C4 -89°; C7-C8-S9-H18 -4°	0.000
2	C1-C2-C3-C4 81°; C7-C8-S9-H18 -1°	0.000
3	C1-C2-C3-C4 -85°; C7-C8-S9-H18 180°	0.001

**O=C(Cc1ccc(F)cc1)c1ccc(F)cc1**

conformer	shape	ΔE (eV)
1	O1-C2-C3-C4 -104°; C2-C3-C4-C5 -131°; O1-C2-C11-C12 179°	0.000
2	O1-C2-C3-C4 -102°; C2-C3-C4-C5 47°; O1-C2-C11-C12 175°	0.000
3	O1-C2-C3-C4 -99°; C2-C3-C4-C5 52°; O1-C2-C11-C12 177°	0.001
4	O1-C2-C3-C4 -102°; C2-C3-C4-C5 -129°; O1-C2-C11-C12 -178°	0.002
5	O1-C2-C3-C4 0°; C2-C3-C4-C5 -89°; O1-C2-C11-C12 0°	0.040

**NCc1cc(Cl)[nH]n1**

conformer	shape	ΔE (eV)
1	H9-N1-C2-C3 66°; N1-C2-C3-C4 42°	0.000
2	H9-N1-C2-C3 -58°; N1-C2-C3-C4 -178°	0.004